## Reaction thermochemistry (calculated, isolated molecules, 298.15 K, from a machine-learned potential, ±2 kJ/mol)

reaction,type,heat of reaction (kJ/mol)
CC(=O)NC(C)CCl + C (methane) -> CC(=O)NC(C)C + CCl (chloromethane),exchange of groups with methane,22